## Conformers (calculated, gas phase, atoms numbered as in the SMILES, hydrogens last, from a machine-learned potential, ±0.1 kcal/mol)

### C=Cc1nc(C(C)C)co1

conformer: shape | ΔE (kcal/mol)
- 1: C1-C2-C3-N4 -180°; N4-C5-C6-C7 -62° | 0.00
- 2: C1-C2-C3-N4 0°; N4-C5-C6-C7 -61° | 0.51
- 3: C1-C2-C3-N4 -180°; N4-C5-C6-C7 -118° | 1.71
- 4: C1-C2-C3-N4 0°; N4-C5-C6-C7 -118° | 2.22

### C=Cc1nc(C(F)(F)F)co1

- 1: C1-C2-C3-N4 -180°; N4-C5-C6-F7 180° | 0.00
- 2: C1-C2-C3-N4 0°; N4-C5-C6-F7 -180° | 0.44
- 3: C1-C2-C3-N4 180°; N4-C5-C6-F7 1° | 1.94
- 4: C1-C2-C3-N4 0°; N4-C5-C6-F7 -2° | 2.37